Enthalpies of homolysis, calculated (isolated molecules, 298.15 K, some bonds left out, from a machine-learned potential, ±0.5 kcal/mol)

NCc1nc(S)cs1

bond,radicals formed,enthalpy of homolysis (kcal/mol)
C-N,[NH2] + [CH2]c1nc(S)cs1,71.5
C-S,NCc1n[c]cs1 + [SH],89.1
N-H,[NH]Cc1nc(S)cs1 + [H],100.8
C-H,N[CH]c1nc(S)cs1 + [H],75.9
S-H,NCc1nc([S])cs1 + [H],79.4
C-H,NCc1nc(S)[c]s1 + [H],118.9

Nc1csc(Br)n1

bond,radicals formed,enthalpy of homolysis (kcal/mol)
C-N,[NH2] + Brc1n[c]cs1,107.5
C-Br,Nc1cs[c]n1 + [Br],78.9
N-H,[NH]c1csc(Br)n1 + [H],88.7
C-H,Nc1[c]sc(Br)n1 + [H],114.0

Nc1csc(C=O)n1

bond,radicals formed,enthalpy of homolysis (kcal/mol)
C-N,[NH2] + O=Cc1n[c]cs1,107.8
C-C,Nc1cs[c]n1 + [CH]=O,98.4
N-H,[NH]c1csc(C=O)n1 + [H],90.9
C-H,Nc1[c]sc(C=O)n1 + [H],118.9
C-H,Nc1csc([C]=O)n1 + [H],92.5